## Computed electron affinities of radicals (gas phase, 298.15 K, ±0.5 kcal/mol)

radical                        anion                           electron affinity (kcal/mol)
[CH2]C(=O)C1CCN(C(=O)O)CC1     [CH2-]C(=O)C1CCN(C(=O)O)CC1     47.7
CC(=O)[C]1CCN(C(=O)O)CC1       CC(=O)[C-]1CCN(C(=O)O)CC1       42.6
CC(=O)C1CCN(C([O])=O)CC1       CC(=O)C1CCN(C(=O)[O-])CC1       80.5
[CH2]C(=O)C1CCN(C(C)(C)C)CC1   [CH2-]C(=O)C1CCN(C(C)(C)C)CC1   44.3
CC(=O)[C]1CCN(C(C)(C)C)CC1     CC(=O)[C-]1CCN(C(C)(C)C)CC1     35.4
[CH2]C(=O)C1CCN(C(N)=O)CC1     [CH2-]C(=O)C1CCN(C(N)=O)CC1     49.4
CC(=O)[C]1CCN(C(N)=O)CC1       CC(=O)[C-]1CCN(C(N)=O)CC1       42.0
CC(=O)C1CCN(C([NH])=O)CC1      CC(=O)C1CCN(C([NH-])=O)CC1      65.6
[CH2]C(=O)C1CCN(C2CC2)CC1      [CH2-]C(=O)C1CCN(C2CC2)CC1      45.1
CC(=O)[C]1CCN(C2CC2)CC1        CC(=O)[C-]1CCN(C2CC2)CC1        36.5
[CH2]C(=O)C1CCN(CN)CC1         [CH2-]C(=O)C1CCN(CN)CC1         44.7
CC(=O)[C]1CCN(CN)CC1           CC(=O)[C-]1CCN(CN)CC1           38.0
CC(=O)C1CCN(C[NH])CC1          CC(=O)C1CCN(C[NH-])CC1          27.7
[CH2]C(=O)C1CCN(Cc2ccccc2)CC1  [CH2-]C(=O)C1CCN(Cc2ccccc2)CC1  46.0
CC(=O)[C]1CCN(Cc2ccccc2)CC1    CC(=O)[C-]1CCN(Cc2ccccc2)CC1    37.7
[CH2]C(=O)C1CCN(Cl)CC1         [CH2-]C(=O)C1CCN(Cl)CC1         50.5
CC(=O)[C]1CCN(Cl)CC1           CC(=O)[C-]1CCN(Cl)CC1           43.0
[CH2]C(=O)C1CCN(N(C)C)CC1      [CH2-]C(=O)C1CCN(N(C)C)CC1      45.3
CC(=O)[C]1CCN(N(C)C)CC1        CC(=O)[C-]1CCN(N(C)C)CC1        37.0